Enthalpies of isomers (calculated, isolated molecules, 298.15 K, machine-learned potential, ±1 kJ/mol)

C11H22N4O2

isomer: enthalpy above the lowest of these (kJ/mol)
- CC(=O)N[C@@H]1C[C@@H](NO)C[C@H]2NCC[C@H]2CN1: 19
- CC(=O)N[C@@H]1C[C@@H](NO)C[C@@H]2NCC[C@H]2CN1: 15
- CC(=O)N[C@@H]1C[C@@H](NO)C[C@@H]2NCC[C@@H]2CN1: 15
- CC(=O)N[C@@H]1C[C@@H](NO)C[C@H]2NCC[C@@H]2CN1: 0

C13H15Cl

- ClC[C@@H]1C=CCC[C@@H]1c1ccccc1: 10
- ClC[C@@H]1C=CCC[C@H]1c1ccccc1: 0

C7H10O4

- O=C[C@@H]1CCC[C@@H](C(=O)O)O1: 2
- O=C[C@@H]1CCC[C@H](C(=O)O)O1: 0

C6H11Cl

- ClCCCC1CC1: 118
- C[C@@H](CCl)C1CC1: 111
- C=CCCCCCl: 94
- CC/C=C/CCCl: 87
- C=CC[C@@H](C)CCl: 86
- C=C(C)CCCCl: 79
- C=CCC(C)(C)Cl: 67
- ClC1CCCCC1: 0

C13H13NO2

- C=C/C=C(\C(=O)C(C)=O)c1ccc(N)cc1: 6
- C=C/C=C(/C(=O)C(C)=O)c1ccc(N)cc1: 0

C9H12N4OS

- CCc1oc(/C=C/SC)nc1N(N)C#N: 4
- CCc1oc(/C=C\SC)nc1N(N)C#N: 0

C7H13N

- C/N=C\CC1CCC1: 17
- C/N=C/CC1CCC1: 0

C10H19N3O

- NC(=O)[C@@H]1CCC[C@H]2CCCN[C@H]2N1: 17
- NC(=O)[C@@H]1CCC[C@@H]2CCCN[C@@H]2N1: 15
- NC(=O)[C@@H]1CCC[C@H]2CCCN[C@@H]2N1: 1
- NC(=O)[C@@H]1CCC[C@@H]2CCCN[C@H]2N1: 0